**Calculated tautomeric equilibria (isolated molecules, 298.15 K, ±1.4 to 3 kJ/mol)**

tautomer A	tautomer B	ΔH (A to B) (kJ/mol)	ΔG (A to B) (kJ/mol)	B at equilibrium (%)
CC(=O)OCC=NO	C=C(O)OCCN=O	168.5	169.8	<1
CC(=O)OCC=NO	C=C(O)OCC=NO	109.6	111.4	<1
CC(=O)OCC=NO	CC(=O)OCCN=O	59.9	59.4	<1
CS(=O)(=O)N1CCN(C(N)=O)CC1	CS(=O)(=O)N1CCN(C(=N)O)CC1	64.3	63.9	<1
O=C(CC(=O)c1ccccc1)Oc1ccccc1	O=C(C=C(O)c1ccccc1)Oc1ccccc1	-8.1	-5.0	88
O=C(CC(=O)c1ccccc1)Oc1ccccc1	O=C(C=C(O)Oc1ccccc1)c1ccccc1	22.1	25.7	<1
COC(=O)OCC(=O)O	COC(=O)OC=C(O)O	104.2	106.1	<1
CCOc1cn[nH]n1	CCOc1cnn[nH]1	24.8	24.6	<1
CCOc1cn[nH]n1	CCOc1c[nH]nn1	18.0	17.7	<1
CCOC(=O)C(N)C(F)(F)F	CCOC(O)=C(N)C(F)(F)F	88.0	88.9	<1
CCOC(=O)C(N)C(F)(F)F	CCOC(O)C(=N)C(F)(F)F	100.6	99.7	<1
CC1CCC(=O)O1	CC1CC=C(O)O1	103.3	101.4	<1
CC(C)NC(=S)NCN	CC(C)NC(S)=NCN	52.1	51.0	<1
CC(C)NC(=S)NCN	CC(C)N=C(S)NCN	51.3	48.1	<1